**Conformers (computed, gas phase, atoms numbered as in the SMILES, hydrogens last, ±0.1 kcal/mol)**

**CO[C@@H]1CO[C@H](C=O)C1**

| conformer | shape | relative energy (kcal/mol) |
| --- | --- | --- |
| 1 | C1-O2-C3-C4 179°; O5-C6-C7-O8 -170° | 0.00 |
| 2 | C1-O2-C3-C4 -77°; O5-C6-C7-O8 179° | 1.11 |
| 3 | C1-O2-C3-C4 -173°; O5-C6-C7-O8 149° | 2.83 |
| 4 | C1-O2-C3-C4 -71°; O5-C6-C7-O8 146° | 3.16 |

19
CO[C@@H]1CO[C@H](C=O)C1 conformer 1, 0.00 kcal/mol
C -0.47 2.19 0.16
O -0.84 0.96 -0.42
C 0.24 0.24 -0.98
C -0.33 -1.05 -1.54
O -0.39 -1.96 -0.44
C 0.32 -1.41 0.67
C -0.66 -0.87 1.69
O -0.32 -0.19 2.63
C 1.18 -0.30 0.10
H -1.39 2.73 0.37
H 0.14 2.78 -0.52
H 0.06 2.05 1.10
H 0.75 0.84 -1.74
H 0.31 -1.46 -2.32
H -1.34 -0.89 -1.92
H 0.90 -2.21 1.14
H -1.71 -1.16 1.53
H 1.47 0.43 0.85
H 2.08 -0.71 -0.37

19
CO[C@@H]1CO[C@H](C=O)C1 conformer 2, 1.11 kcal/mol
C 0.84 0.86 -2.13
O 0.53 -0.09 -1.13
C -0.73 0.11 -0.53
C -0.71 1.25 0.48
O -0.10 0.71 1.65
C -0.10 -0.71 1.58
C 1.32 -1.22 1.44
O 1.59 -2.39 1.38
C -0.97 -1.08 0.38
H 1.78 0.56 -2.58
H 0.95 1.87 -1.71
H 0.06 0.89 -2.90
H -1.51 0.24 -1.29
H -1.73 1.58 0.70
H -0.13 2.11 0.15
H -0.50 -1.11 2.52
H 2.09 -0.43 1.40
H -0.67 -2.02 -0.07
H -2.02 -1.13 0.67

19
CO[C@@H]1CO[C@H](C=O)C1 conformer 3, 2.83 kcal/mol
C 2.58 -0.99 -0.38
O 1.24 -1.45 -0.38
C 0.40 -0.64 0.40
C -0.97 -1.28 0.48
O -1.89 -0.22 0.72
C -1.28 1.03 0.44
C -2.16 1.82 -0.49
O -2.23 3.02 -0.49
C 0.06 0.72 -0.21
H 3.17 -1.71 -0.94
H 2.97 -0.92 0.64
H 2.67 -0.01 -0.85
H 0.82 -0.50 1.40
H -1.19 -1.77 -0.47
H -1.06 -2.01 1.28
H -1.15 1.60 1.37
H -2.73 1.20 -1.21
H -0.05 0.59 -1.29
H 0.80 1.50 -0.03

19
CO[C@@H]1CO[C@H](C=O)C1 conformer 4, 3.16 kcal/mol
C -0.26 1.28 2.59
O 0.37 1.27 1.32
C -0.34 0.49 0.39
C -0.26 -1.02 0.64
O -0.40 -1.62 -0.64
C -0.18 -0.67 -1.67
C 0.87 -1.20 -2.62
O 0.87 -0.99 -3.81
C 0.31 0.60 -0.98
H -1.29 1.64 2.51
H 0.31 1.97 3.22
H -0.26 0.29 3.05
H -1.39 0.81 0.35
H -1.05 -1.40 1.28
H 0.71 -1.25 1.08
H -1.10 -0.49 -2.23
H 1.66 -1.80 -2.13
H 1.40 0.58 -0.83
H 0.05 1.51 -1.52

**CO[C@@H]1CO[C@H](CN)C1**

| conformer | shape | relative energy (kcal/mol) |
| --- | --- | --- |
| 1 | C1-O2-C3-C4 180°; O5-C6-C7-N8 -71°; C6-C7-N8-H19 169° | 0.00 |
| 2 | C1-O2-C3-C4 -78°; O5-C6-C7-N8 -59°; C6-C7-N8-H19 54° | 0.31 |
| 3 | C1-O2-C3-C4 -77°; O5-C6-C7-N8 56°; C6-C7-N8-H19 62° | 0.66 |
| 4 | C1-O2-C3-C4 -175°; O5-C6-C7-N8 -60°; C6-C7-N8-H19 -179° | 1.10 |
| 5 | C1-O2-C3-C4 -174°; O5-C6-C7-N8 59°; C6-C7-N8-H19 63° | 1.39 |

**CO[C@@H]1CO[C@@H](CO)C1**

| conformer | shape | relative energy (kcal/mol) |
| --- | --- | --- |
| 1 | C1-O2-C3-C4 -168°; O5-C6-C7-O8 58°; C6-C7-O8-H19 -52° | 0.00 |
| 2 | C1-O2-C3-C4 -167°; O5-C6-C7-O8 -61°; C6-C7-O8-H19 51° | 0.62 |
| 3 | C1-O2-C3-C4 -80°; O5-C6-C7-O8 -59°; C6-C7-O8-H19 51° | 0.85 |
| 4 | C1-O2-C3-C4 -71°; O5-C6-C7-O8 60°; C6-C7-O8-H19 -55° | 1.01 |

**CO[C@@H]1CO[C@H](CO)C1**

| conformer | shape | relative energy (kcal/mol) |
| --- | --- | --- |
| 1 | C1-O2-C3-C4 -177°; O5-C6-C7-O8 -70°; C6-C7-O8-H19 39°; hydrogen bond O8-H···O2 2.20 Å | 0.00 |
| 2 | C1-O2-C3-C4 -79°; O5-C6-C7-O8 -74°; C6-C7-O8-H19 32°; hydrogen bond O8-H···O2 2.13 Å | 0.95 |
| 3 | C1-O2-C3-C4 -172°; O5-C6-C7-O8 55°; C6-C7-O8-H19 -52° | 1.58 |
| 4 | C1-O2-C3-C4 -174°; O5-C6-C7-O8 -58°; C6-C7-O8-H19 54° | 1.85 |
| 5 | C1-O2-C3-C4 -71°; O5-C6-C7-O8 -58°; C6-C7-O8-H19 54° | 2.30 |

**CO[C@@H]1CO[C@H](OC)C1**

| conformer | shape | relative energy (kcal/mol) |
| --- | --- | --- |
| 1 | C1-O2-C3-C4 -169°; O5-C6-O7-C8 64° | 0.00 |
| 2 | C1-O2-C3-C4 -172°; O5-C6-O7-C8 66° | 0.03 |
| 3 | C1-O2-C3-C4 -70°; O5-C6-O7-C8 65° | 0.35 |
| 4 | C1-O2-C3-C4 66°; O5-C6-O7-C8 64° | 1.68 |
| 5 | C1-O2-C3-C4 59°; O5-C6-O7-C8 63° | 2.76 |

**CO[C@@H]1CO[C@H](P(C)(C)=O)C1**

| conformer | shape | relative energy (kcal/mol) |
| --- | --- | --- |
| 1 | C1-O2-C3-C4 -171°; O5-C6-P7-C8 56° | 0.00 |
| 2 | C1-O2-C3-C4 -175°; O5-C6-P7-C8 -52° | 1.25 |
| 3 | C1-O2-C3-C4 -72°; O5-C6-P7-C8 56° | 1.79 |
| 4 | C1-O2-C3-C4 -70°; O5-C6-P7-C8 169° | 2.30 |
| 5 | C1-O2-C3-C4 54°; O5-C6-P7-C8 56° | 2.65 |